Bond dissociation enthalpy by substituent (computed, gas phase, 298.15 K, machine-learned potential, ±3 kJ/mol)

substituent,molecule,product,bond dissociation enthalpy (kJ/mol)
acetyl,CC(=O)CNS(=O)(=O)CC(C)C,CC(=O)CNS(=O)(=O)[CH]C(C)C + [H],413
bromo,CC(C)CS(=O)(=O)NCBr,CC(C)[CH]S(=O)(=O)NCBr + [H],413
formyl,CC(C)CS(=O)(=O)NCC=O,CC(C)[CH]S(=O)(=O)NCC=O + [H],413
carboxy,CC(C)CS(=O)(=O)NCC(=O)O,CC(C)[CH]S(=O)(=O)NCC(=O)O + [H],413
methoxy,COCNS(=O)(=O)CC(C)C,COCNS(=O)(=O)[CH]C(C)C + [H],414
cyano,CC(C)CS(=O)(=O)NCC#N,CC(C)[CH]S(=O)(=O)NCC#N + [H],415
dimethylamino,CC(C)CS(=O)(=O)NCN(C)C,CC(C)[CH]S(=O)(=O)NCN(C)C + [H],415
methyl,CCNS(=O)(=O)CC(C)C,CCNS(=O)(=O)[CH]C(C)C + [H],415
carbamoyl,CC(C)CS(=O)(=O)NCC(N)=O,CC(C)[CH]S(=O)(=O)NCC(N)=O + [H],415
cyclopropyl,CC(C)CS(=O)(=O)NCC1CC1,CC(C)[CH]S(=O)(=O)NCC1CC1 + [H],415
isopropyl,CC(C)CNS(=O)(=O)CC(C)C,CC(C)[CH]S(=O)(=O)NCC(C)C + [H],415
benzyl,CC(C)CS(=O)(=O)NCCc1ccccc1,CC(C)[CH]S(=O)(=O)NCCc1ccccc1 + [H],415
fluoro,CC(C)CS(=O)(=O)NCF,CC(C)[CH]S(=O)(=O)NCF + [H],416
chloro,CC(C)CS(=O)(=O)NCCl,CC(C)[CH]S(=O)(=O)NCCl + [H],416
acetamido,CC(=O)NCNS(=O)(=O)CC(C)C,CC(=O)NCNS(=O)(=O)[CH]C(C)C + [H],416
ethyl,CCCNS(=O)(=O)CC(C)C,CCCNS(=O)(=O)[CH]C(C)C + [H],417
vinyl,C=CCNS(=O)(=O)CC(C)C,C=CCNS(=O)(=O)[CH]C(C)C + [H],418
aminomethyl,CC(C)CS(=O)(=O)NCCN,CC(C)[CH]S(=O)(=O)NCCN + [H],418
amino,CC(C)CS(=O)(=O)NCN,CC(C)[CH]S(=O)(=O)NCN + [H],419
mercapto,CC(C)CS(=O)(=O)NCS,CC(C)[CH]S(=O)(=O)NCS + [H],421

substituent,molecule,product,bond dissociation enthalpy (kJ/mol)
fluoromethyl,C=C(C)CC(C)OC(=O)CCF,[CH2]C(CC(=C)C)OC(=O)CCF + [H],427
cyclobutyl,C=C(C)CC(C)OC(=O)CC1CCC1,[CH2]C(CC(=C)C)OC(=O)CC1CCC1 + [H],430
difluoromethyl,C=C(C)CC(C)OC(=O)CC(F)F,[CH2]C(CC(=C)C)OC(=O)CC(F)F + [H],431
4-chlorophenyl,C=C(C)CC(C)OC(=O)Cc1ccc(Cl)cc1,[CH2]C(CC(=C)C)OC(=O)Cc1ccc(Cl)cc1 + [H],431
propargyl,C#CCCC(=O)OC(C)CC(=C)C,C#CCCC(=O)OC([CH2])CC(=C)C + [H],431
H,C=C(C)CC(C)OC(C)=O,[CH2]C(CC(=C)C)OC(C)=O + [H],431
bromo,C=C(C)CC(C)OC(=O)CBr,[CH2]C(CC(=C)C)OC(=O)CBr + [H],431
4-cyanophenyl,C=C(C)CC(C)OC(=O)Cc1ccc(C#N)cc1,[CH2]C(CC(=C)C)OC(=O)Cc1ccc(C#N)cc1 + [H],433

substituent,molecule,product,bond dissociation enthalpy (kJ/mol)
methylthio,COC(NC(=O)c1ccccc1)SC,COC([N]C(=O)c1ccccc1)SC + [H],435
dimethylamino,COC(NC(=O)c1ccccc1)N(C)C,COC([N]C(=O)c1ccccc1)N(C)C + [H],444
methylsulfonyl,COC(NC(=O)c1ccccc1)S(C)(=O)=O,COC([N]C(=O)c1ccccc1)S(C)(=O)=O + [H],444
tert-butyl,COC(NC(=O)c1ccccc1)C(C)(C)C,COC([N]C(=O)c1ccccc1)C(C)(C)C + [H],447
isopropyl,COC(NC(=O)c1ccccc1)C(C)C,COC([N]C(=O)c1ccccc1)C(C)C + [H],447
methyl,COC(C)NC(=O)c1ccccc1,COC(C)[N]C(=O)c1ccccc1 + [H],447
chloro,COC(Cl)NC(=O)c1ccccc1,COC(Cl)[N]C(=O)c1ccccc1 + [H],448
H,COCNC(=O)c1ccccc1,COC[N]C(=O)c1ccccc1 + [H],449
amino,COC(N)NC(=O)c1ccccc1,COC(N)[N]C(=O)c1ccccc1 + [H],450
carboxy,COC(NC(=O)c1ccccc1)C(=O)O,COC([N]C(=O)c1ccccc1)C(=O)O + [H],453
ethynyl,C#CC(NC(=O)c1ccccc1)OC,C#CC([N]C(=O)c1ccccc1)OC + [H],453
formyl,COC(C=O)NC(=O)c1ccccc1,COC(C=O)[N]C(=O)c1ccccc1 + [H],453
hydroxymethyl,COC(CO)NC(=O)c1ccccc1,COC(CO)[N]C(=O)c1ccccc1 + [H],455
aminomethyl,COC(CN)NC(=O)c1ccccc1,COC(CN)[N]C(=O)c1ccccc1 + [H],456
nitro,COC(NC(=O)c1ccccc1)[N+](=O)[O-],COC([N]C(=O)c1ccccc1)[N+](=O)[O-] + [H],456
methoxycarbonyl,COC(=O)C(NC(=O)c1ccccc1)OC,COC(=O)C([N]C(=O)c1ccccc1)OC + [H],457
acetoxy,COC(NC(=O)c1ccccc1)OC(C)=O,COC([N]C(=O)c1ccccc1)OC(C)=O + [H],461
acetyl,COC(NC(=O)c1ccccc1)C(C)=O,COC([N]C(=O)c1ccccc1)C(C)=O + [H],462
vinyl,C=CC(NC(=O)c1ccccc1)OC,C=CC([N]C(=O)c1ccccc1)OC + [H],463
hydroxy,COC(O)NC(=O)c1ccccc1,COC(O)[N]C(=O)c1ccccc1 + [H],467